Isomers, calculated (isolated molecules, 298.15 K):

C10H18O (±0.9 kJ/mol)

isomer: relative enthalpy (kJ/mol)
- OCC[C@]12CCC[C@@H]1CCC2: 46.4
- OCC[C@]12CCC[C@H]1CCC2: 0.0

C8H16O2Si (±2 kJ/mol)

- CC(C)(C)[C@@H]1COC(=O)[C@H]1[SiH3]: 107.2
- CC(=O)O[C@@H](C[SiH3])C1CCC1: 185.3
- CC(C)(C)/C=C/C(=O)OC[SiH3]: 177.9
- C/C(O)=C/C(=O)C[Si](C)(C)C: 0.0
- CO/C=C\[C@@H](C=O)[Si](C)(C)C: 145.7

C9H14N2O2S (±3 kJ/mol)

- CC(C)(C)c1cc(S(N)(=O)=O)ccn1: 0.0
- ON[C@@H]1SCCC[C@@H]1Oc1cc[nH]c1: 207.5
- NCNS(=O)(=O)CCc1ccccc1: 8.4

C8H14F2O2 (±0.9 kJ/mol)

- CC(C)(C)[C@@H]1CO[C@H](C(F)F)O1: 0.0
- CC(C)(C)[C@@H]1CO[C@@H](C(F)F)O1: 0.6

C9H18O (±0.8 kJ/mol)

- CC(C)[C@@H]1CCC[C@H](O)C1: 0.0
- CC(C)[C@@H]1CCC[C@@H](O)C1: 2.3

C8H15O3P (±0.9 kJ/mol)

- CC(=O)OC/C=C/CP(C)(C)=O: 0.0
- CC(=O)OC/C=C\CP(C)(C)=O: 0.8

C6H9F3OS (±0.9 kJ/mol)

- CS[C@@H]1CC[C@H]1OC(F)(F)F: 0.0
- CS[C@@H]1CC[C@@H]1OC(F)(F)F: 7.5

C11H11N3 (±3 kJ/mol)

- c1cnc2cc3c(cc2n1)CCCN3: 0.0
- c1nncc2c3c(ncc12)CCCC3: 80.2